Tautomeric equilibria, computed (isolated molecules, 298.15 K, ±0.7 kcal/mol)

tautomer A,tautomer B,ΔH (A to B) (kcal/mol),ΔG (A to B) (kcal/mol)
C=C(O)ON1CCC(Cc2ccccc2)CC1,CC(=O)ON1CCC(Cc2ccccc2)CC1,-20.8,-21.2